Computed reaction energies (gas phase, 298.15 K, machine-learned potential, ±0.6 kcal/mol)

reaction: type, reaction enthalpy (kcal/mol), Gibbs energy of reaction (kcal/mol), log10 K
CC(=O)ON=CCO -> CC(=O)ON=CC=O + [H][H] (hydrogen): loss of hydrogen from the alcohol, 19.0, 10.4, -7.6
CC(=O)ON=CCO + ClCl (chlorine) -> CC(=O)ON=CC(O)Cl + Cl (hydrogen chloride): chlorination of a saturated carbon, -31.7, -30.7, 22.5
CC(=O)ON=CCO + ClCl (chlorine) -> O=C(CCl)ON=CCO + Cl (hydrogen chloride): chlorination of a saturated carbon, -22.1, -21.2, 15.6
CC(=O)ON=CCO + [H][H] (hydrogen) -> CC(=O)ONCCO: hydrogenation of the C=N bond, -22.1, -11.9, 8.8